Calculated enthalpies of homolysis (isolated molecules, 298.15 K, from a machine-learned potential, ±2 kJ/mol)

COC(CNC(C)=O)=NCCC(C)=O

bond: radicals formed; enthalpy of homolysis (kJ/mol)
N-H: COC(C[N]C(C)=O)=NCCC(C)=O + [H] (hydrogen atom); 461.0
C-H: [CH2]OC(CNC(C)=O)=NCCC(C)=O + [H] (hydrogen atom); 414.4
C-N: COC(C[NH])=NCCC(C)=O + C[C]=O (acetyl radical); 414.0
C-O: C[O] (methoxy radical) + CC(=O)CCN=[C]CNC(C)=O; 413.8
C-H: [CH2]C(=O)CCN=C(CNC(C)=O)OC + [H] (hydrogen atom); 413.4
C-H: [CH2]C(=O)NCC(=NCCC(C)=O)OC + [H] (hydrogen atom); 411.7
C-H: COC(CNC(C)=O)=NC[CH]C(C)=O + [H] (hydrogen atom); 394.4
C-N: [CH2]C(=NCCC(C)=O)OC + CC([NH])=O; 380.7
C-C: CO[C]=NCCC(C)=O + [CH2]NC(C)=O; 377.0
C-H: COC(CNC(C)=O)=N[CH]CC(C)=O + [H] (hydrogen atom); 375.3
C-C: COC(CN[C]=O)=NCCC(C)=O + [CH3] (methyl radical); 371.5
C-C: [CH2]CN=C(CNC(C)=O)OC + C[C]=O (acetyl radical); 366.0
C-H: COC([CH]NC(C)=O)=NCCC(C)=O + [H] (hydrogen atom); 364.1
C-C: COC(CNC(C)=O)=NCC[C]=O + [CH3] (methyl radical); 362.8
C-N: COC(=[N])CNC(C)=O + [CH2]CC(C)=O; 352.3
C-C: [CH2]N=C(CNC(C)=O)OC + [CH2]C(C)=O; 323.2
C-O: [CH3] (methyl radical) + CC(=O)CCN=C([O])CNC(C)=O; 303.1

COC(CO)=NCCC(=O)O

C-O: COC(CO)=NCC[C]=O + [OH] (hydroxyl radical); 466.0
O-H: COC(CO)=NCCC([O])=O + [H] (hydrogen atom); 466.0
O-H: COC(C[O])=NCCC(=O)O + [H] (hydrogen atom); 454.5
C-H: [CH2]OC(CO)=NCCC(=O)O + [H] (hydrogen atom); 414.0
C-O: C[O] (methoxy radical) + O=C(O)CCN=[C]CO; 407.5
C-H: COC(CO)=NC[CH]C(=O)O + [H] (hydrogen atom); 403.5
C-C: [CH2]CN=C(CO)OC + O=[C]O; 402.0
C-C: CO[C]=NCCC(=O)O + [CH2]O; 385.0
C-H: COC(CO)=N[CH]CC(=O)O + [H] (hydrogen atom); 379.3
C-O: [CH2]C(=NCCC(=O)O)OC + [OH] (hydroxyl radical); 367.5
C-H: COC([CH]O)=NCCC(=O)O + [H] (hydrogen atom); 358.0
C-N: COC(=[N])CO + [CH2]CC(=O)O; 346.7
C-C: [CH2]N=C(CO)OC + [CH2]C(=O)O; 328.3
C-O: [CH3] (methyl radical) + [O]C(CO)=NCCC(=O)O; 301.9

COC(CO)=NCCC(C)=O

O-H: COC(C[O])=NCCC(C)=O + [H] (hydrogen atom); 448.0
C-H: [CH2]OC(CO)=NCCC(C)=O + [H] (hydrogen atom); 420.1
C-O: C[O] (methoxy radical) + CC(=O)CCN=[C]CO; 407.8
C-H: [CH2]C(=O)CCN=C(CO)OC + [H] (hydrogen atom); 403.6
C-H: COC(CO)=NC[CH]C(C)=O + [H] (hydrogen atom); 392.9
C-C: CO[C]=NCCC(C)=O + [CH2]O; 385.9
C-H: COC(CO)=N[CH]CC(C)=O + [H] (hydrogen atom); 377.7
C-O: [CH2]C(=NCCC(C)=O)OC + [OH] (hydroxyl radical); 369.6
C-C: [CH2]CN=C(CO)OC + C[C]=O (acetyl radical); 364.4
C-C: COC(CO)=NCC[C]=O + [CH3] (methyl radical); 363.2
C-H: COC([CH]O)=NCCC(C)=O + [H] (hydrogen atom); 360.3
C-N: COC(=[N])CO + [CH2]CC(C)=O; 347.7
C-C: [CH2]N=C(CO)OC + [CH2]C(C)=O; 321.3
C-O: [CH3] (methyl radical) + CC(=O)CCN=C([O])CO; 306.9

COC(CO)=NCc1cccs1

C-H: COC(CO)=NCc1cc[c]s1 + [H] (hydrogen atom); 490.4
C-H: COC(CO)=NCc1[c]ccs1 + [H] (hydrogen atom); 482.7
C-H: COC(CO)=NCc1c[c]cs1 + [H] (hydrogen atom); 481.0
O-H: COC(C[O])=NCc1cccs1 + [H] (hydrogen atom); 445.8
C-H: [CH2]OC(CO)=NCc1cccs1 + [H] (hydrogen atom); 414.1
C-C: [CH2]N=C(CO)OC + [c]1cccs1; 404.7
C-O: C[O] (methoxy radical) + OC[C]=NCc1cccs1; 397.3
C-C: CO[C]=NCc1cccs1 + [CH2]O; 375.1
C-O: [CH2]C(=NCc1cccs1)OC + [OH] (hydroxyl radical); 360.0
C-H: COC([CH]O)=NCc1cccs1 + [H] (hydrogen atom); 348.0
C-H: COC(CO)=N[CH]c1cccs1 + [H] (hydrogen atom); 324.7
C-O: [CH3] (methyl radical) + [O]C(CO)=NCc1cccs1; 293.2
C-N: COC(=[N])CO + [CH2]c1cccs1; 270.6

COC(COC(C)=O)=NC[Si](C)(C)C

C-H: [CH2][Si](C)(C)CN=C(COC(C)=O)OC + [H] (hydrogen atom); 424.6
C-O: COC(C[O])=NC[Si](C)(C)C + C[C]=O (acetyl radical); 415.4
C-H: [CH2]OC(COC(C)=O)=NC[Si](C)(C)C + [H] (hydrogen atom); 414.2
C-H: [CH2]C(=O)OCC(=NC[Si](C)(C)C)OC + [H] (hydrogen atom); 412.9
C-C: COC(CO[C]=O)=NC[Si](C)(C)C + [CH3] (methyl radical); 398.6
C-Si: COC(COC(C)=O)=NC[Si](C)C + [CH3] (methyl radical); 390.8
C-O: C[O] (methoxy radical) + CC(=O)OC[C]=NC[Si](C)(C)C; 389.6
C-H: COC([CH]OC(C)=O)=NC[Si](C)(C)C + [H] (hydrogen atom); 388.8
C-C: CO[C]=NC[Si](C)(C)C + [CH2]OC(C)=O; 382.4
C-H: COC(COC(C)=O)=N[CH][Si](C)(C)C + [H] (hydrogen atom); 369.6
C-Si: [CH2]N=C(COC(C)=O)OC + C[Si](C)C; 333.6
C-O: [CH2]C(=NC[Si](C)(C)C)OC + CC([O])=O; 329.2
C-N: COC(=[N])COC(C)=O + [CH2][Si](C)(C)C; 326.4
C-O: [CH3] (methyl radical) + CC(=O)OCC([O])=NC[Si](C)(C)C; 265.4

COC(COC(F)(F)F)=NCCC(C)=O

C-F: COC(CO[C](F)F)=NCCC(C)=O + [F] (fluorine atom); 536.3
C-O: COC(C[O])=NCCC(C)=O + F[C](F)F; 434.7
C-H: [CH2]OC(COC(F)(F)F)=NCCC(C)=O + [H] (hydrogen atom); 414.8
C-H: [CH2]C(=O)CCN=C(COC(F)(F)F)OC + [H] (hydrogen atom); 411.1
C-O: C[O] (methoxy radical) + CC(=O)CCN=[C]COC(F)(F)F; 406.6
C-H: COC([CH]OC(F)(F)F)=NCCC(C)=O + [H] (hydrogen atom); 396.8
C-H: COC(COC(F)(F)F)=NC[CH]C(C)=O + [H] (hydrogen atom); 396.0
C-C: CO[C]=NCCC(C)=O + [CH2]OC(F)(F)F; 390.5
C-O: [CH2]C(=NCCC(C)=O)OC + [O]C(F)(F)F; 376.8
C-H: COC(COC(F)(F)F)=N[CH]CC(C)=O + [H] (hydrogen atom); 375.9
C-C: [CH2]CN=C(COC(F)(F)F)OC + C[C]=O (acetyl radical); 362.7
C-C: COC(COC(F)(F)F)=NCC[C]=O + [CH3] (methyl radical); 358.4
C-N: COC(=[N])COC(F)(F)F + [CH2]CC(C)=O; 351.4
C-C: [CH2]N=C(COC(F)(F)F)OC + [CH2]C(C)=O; 317.3
C-O: [CH3] (methyl radical) + CC(=O)CCN=C([O])COC(F)(F)F; 313.0

COC(COC(F)(F)F)=NCP(C)C

C-F: COC(CO[C](F)F)=NCP(C)C + [F] (fluorine atom); 535.8
C-O: COC(C[O])=NCP(C)C + F[C](F)F; 431.9
C-H: [CH2]OC(COC(F)(F)F)=NCP(C)C + [H] (hydrogen atom); 415.9
C-H: [CH2]P(C)CN=C(COC(F)(F)F)OC + [H] (hydrogen atom); 411.3
C-O: C[O] (methoxy radical) + CP(C)CN=[C]COC(F)(F)F; 395.4
C-H: COC([CH]OC(F)(F)F)=NCP(C)C + [H] (hydrogen atom); 382.8
C-C: CO[C]=NCP(C)C + [CH2]OC(F)(F)F; 380.6
C-O: [CH2]C(=NCP(C)C)OC + [O]C(F)(F)F; 368.7
C-H: COC(COC(F)(F)F)=N[CH]P(C)C + [H] (hydrogen atom); 365.3
C-N: COC(=[N])COC(F)(F)F + [CH2]P(C)C; 320.0
C-P: COC(COC(F)(F)F)=NC[P]C + [CH3] (methyl radical); 317.0
C-O: [CH3] (methyl radical) + CP(C)CN=C([O])COC(F)(F)F; 280.0
C-P: [CH2]N=C(COC(F)(F)F)OC + C[P]C; 260.3

COC(COC(F)(F)F)=NC[Si](C)(C)C

C-F: COC(CO[C](F)F)=NC[Si](C)(C)C + [F] (fluorine atom); 536.6
C-O: COC(C[O])=NC[Si](C)(C)C + F[C](F)F; 432.8
C-H: [CH2][Si](C)(C)CN=C(COC(F)(F)F)OC + [H] (hydrogen atom); 425.3
C-H: [CH2]OC(COC(F)(F)F)=NC[Si](C)(C)C + [H] (hydrogen atom); 416.0
C-O: C[O] (methoxy radical) + C[Si](C)(C)CN=[C]COC(F)(F)F; 398.8
C-Si: COC(COC(F)(F)F)=NC[Si](C)C + [CH3] (methyl radical); 391.5
C-H: COC([CH]OC(F)(F)F)=NC[Si](C)(C)C + [H] (hydrogen atom); 387.8
C-C: CO[C]=NC[Si](C)(C)C + [CH2]OC(F)(F)F; 384.4
C-H: COC(COC(F)(F)F)=N[CH][Si](C)(C)C + [H] (hydrogen atom); 369.3
C-O: [CH2]C(=NC[Si](C)(C)C)OC + [O]C(F)(F)F; 367.3
C-Si: [CH2]N=C(COC(F)(F)F)OC + C[Si](C)C; 332.5
C-N: COC(=[N])COC(F)(F)F + [CH2][Si](C)(C)C; 330.1
C-O: [CH3] (methyl radical) + C[Si](C)(C)CN=C([O])COC(F)(F)F; 276.2